Calculated bond strengths of CSC1COC(C)N1 (gas phase, 298.15 K, ±0.5 kcal/mol)

bond: radicals formed; bond dissociation enthalpy (kcal/mol)
- C-S: methyl radical, [CH3] + CC1NC([S])CO1; 75.4
- C-S: C[S] + CC1N[CH]CO1; 70.0
- C-C: CSC1CO[CH]N1 + methyl radical, [CH3]; 88.0
- C-H: [CH2]SC1COC(C)N1 + hydrogen atom, [H]; 95.4
- C-H: CS[C]1COC(C)N1 + hydrogen atom, [H]; 91.7
- C-H: CSC1[CH]OC(C)N1 + hydrogen atom, [H]; 93.8
- C-H: CSC1CO[C](C)N1 + hydrogen atom, [H]; 93.7
- C-H: [CH2]C1NC(SC)CO1 + hydrogen atom, [H]; 103.3
- N-H: CSC1COC(C)[N]1 + hydrogen atom, [H]; 93.9